Enthalpies of isomers of C7H12O3 (computed, gas phase, 298.15 K, ±0.2 kcal/mol)

isomer: ΔH relative to the lowest isomer listed (kcal/mol)
C=CO[C@H](O)/C=C\CCO: 0.3
C=CO[C@H](O)/C=C/CCO: 0.0